Geometry, computed (gas phase, Å, at the energy minimum)

38
C13H20ClFN2O
H 1.6603 0.6936 2.0012
H 1.2230 -1.7986 -0.6243
C -1.8716 0.5828 0.6263
H -2.7604 -0.1764 -2.3630
C 1.1833 -1.3509 1.5713
H 3.5610 -1.7641 0.1378
C -2.2375 0.7763 -2.3439
F -3.1282 0.2207 0.2088
H 2.3166 2.7171 -1.6828
C -0.8335 0.0245 -0.3943
H -0.6189 -1.3149 -2.5314
C 0.7715 0.1212 1.7275
H 0.3421 -2.0319 1.6602
H 3.4170 -0.0751 0.6244
Cl -1.8291 2.3845 0.5621
N -0.9212 0.6230 -1.7187
H -2.0743 1.0970 -3.3718
C -1.7175 0.1442 2.0646
H -0.2358 0.0892 3.6162
H -0.4439 1.5115 -1.7128
H -2.5333 0.5949 2.6290
H 3.3091 -0.5096 -1.0756
H -1.0874 -2.9278 -2.0003
C 0.6470 0.2454 0.1717
C 1.8915 1.7494 -1.4556
H -2.8789 1.5046 -1.8484
H 1.1442 2.3729 0.3833
C 3.0425 -0.8273 -0.0701
H 2.0105 0.9680 -2.1934
N -0.9264 -1.9545 -1.8211
H -0.3411 1.6232 2.7728
O -1.5191 -2.2210 0.3309
C -1.1411 -1.4958 -0.5710
C -0.3682 0.5415 2.6315
H 2.0021 -1.6898 2.2054
C 1.2423 1.5424 -0.3085
C 1.5505 -1.0546 0.0967
H -1.8470 -0.9354 2.0654
SMILES: C=C[C@@]12[C@@H](CC[C@@](F)(Cl)[C@]1(NC)C(N)=O)C[C@@H]2C

38
C13H20ClFN2O
C -0.2688 -1.9895 0.9432
C -0.3486 2.6809 -0.3722
F -2.6802 -1.7042 0.2864
O 0.1756 -2.7418 0.0972
H 0.5867 -0.0326 3.0588
H -0.8015 2.7784 0.6147
H 1.5655 2.0483 0.2726
N -0.4635 -2.3391 2.2322
C 0.7841 1.6708 -0.3892
C 1.3115 1.3172 -1.8036
C 0.6703 -0.0819 -1.6964
C -0.6768 -0.1670 -2.4000
H 2.5355 -1.9015 -0.7157
H -1.0797 -1.7522 2.7698
C 1.8829 -0.3077 0.5183
H 0.9396 1.9436 -2.6147
H -1.7616 0.8813 1.5619
C -1.5938 -1.1666 -1.7211
H -0.3899 -3.3179 2.4448
H 1.2864 -0.9247 -2.0004
Cl -2.9918 0.7010 -0.3761
C -1.9062 -0.7344 -0.3079
H 0.5326 1.5269 2.2240
C 2.7294 -1.2586 0.1294
H -0.5901 1.1840 3.5441
H -1.1629 0.8090 -2.4226
C -0.0761 0.7472 2.6897
H 0.0654 3.6543 -0.6412
H -2.5409 -1.2739 -2.2479
H -1.1135 -2.1413 -1.6511
H 2.1517 0.2746 1.3919
N -1.0869 0.1731 1.8108
C 0.5848 0.1155 -0.1545
H 2.3974 1.2822 -1.8433
C -0.6497 -0.5143 0.6017
H -1.1366 2.4514 -1.0816
H 3.6389 -1.4329 0.6870
H -0.5192 -0.4576 -3.4392
SMILES: C=C[C@@]12[C@@H](CC[C@](F)(Cl)[C@@]1(NC)C(N)=O)C[C@H]2C

42
C15H23NO2S
C 0.5900 -0.4798 -0.6746
H 1.4116 0.9245 1.7617
C 2.0986 -0.3763 -0.5967
H 1.3363 -1.4031 1.9293
C -0.0541 0.5918 0.2421
H -0.0357 2.0835 -1.3485
S -0.8399 3.2379 0.5084
H -1.1364 0.4410 0.2097
C 2.9279 0.2237 -1.4503
C -0.7661 -1.7799 2.0678
H 0.6768 3.2385 2.3610
C 0.3371 -1.8032 -2.6206
C 0.4510 -0.8887 2.3064
H 2.5938 0.7115 -2.3551
H -0.1928 1.3107 3.6265
H -1.6524 -1.3290 2.5170
H -0.2209 -2.0654 -3.5172
H 1.4025 -1.9818 -2.7902
H -0.9975 3.5238 2.8347
C 0.1632 -1.9505 -0.3180
H 3.9908 0.2400 -1.2552
C -1.0462 -2.1009 0.5896
O -0.1559 -2.5953 -1.5556
O -3.0932 1.1477 -2.9020
H 1.0183 -2.4737 0.1226
H -1.8556 -1.4821 0.2038
N -1.6964 1.0494 -2.8273
H -3.2211 2.0197 -3.2816
H 0.6080 -0.7929 3.3836
C -0.3524 2.9044 2.2128
H -2.1027 -0.7643 -1.9573
C 0.1018 -0.3748 -2.1478
C 0.2056 2.0033 -0.2905
H 0.6685 0.3560 -2.7187
H -1.3835 -3.1326 0.4900
H -1.5318 1.1332 2.4946
H 2.5383 -0.8325 0.2849
H -0.5962 -2.7130 2.6070
H 1.2547 2.2723 -0.1571
C 0.3916 0.5220 1.7160
C -0.4846 1.4346 2.5796
C -1.3512 -0.0494 -2.2847
SMILES: C=C[C@@]12[C@H](/C=N/O)CO[C@@H]1CCC[C@@H]1CCSC[C@H]12

25
C11H9BrClFOS
C -0.1479 0.5870 0.1437
C -0.0903 -0.0785 -2.3011
C 1.2678 0.0476 0.1648
H -2.2589 1.2476 -2.0262
C 1.0357 -1.4922 0.0791
O 1.8092 -1.7703 2.3428
H 0.7260 0.7315 2.7902
F 1.0543 -0.0885 -4.4958
C 0.4474 -0.0972 -3.3714
C -0.8381 1.8918 -0.3733
S -0.6865 -1.8923 -0.4825
H 1.8358 0.2512 1.0687
Br 2.3803 -2.3275 -1.0983
C -0.8150 -0.1546 -1.0331
C 1.2701 -2.2464 1.3799
C -0.3112 0.4632 2.6538
C -0.8632 0.3041 1.4528
H 1.8265 0.3874 -0.7024
H -1.1963 2.5503 0.4093
C -1.9061 0.9621 -1.0412
H -1.9055 0.0190 1.3952
Cl 0.0874 2.9072 -1.4943
H -0.8966 0.3014 3.5472
H -2.7406 0.7863 -0.3696
H 0.9158 -3.2899 1.3617
SMILES: C=C[C@@]12C[C@@](Br)(C=O)S[C@@]1(C#CF)C[C@@H]2Cl

25
C11H9BrClFOS
H -2.0663 0.5373 0.1113
H 2.1954 -0.7300 -1.6247
C 0.9407 1.0740 -1.5107
C -1.5916 -1.3227 -1.7169
H 1.0545 2.0952 -1.1627
C -0.8269 -0.4600 1.5669
H -1.6176 -2.4093 2.2520
C -0.3590 -1.0384 -1.3035
C 1.6308 1.2020 1.1072
C 1.3032 0.0413 0.2746
H 3.0980 0.6514 -0.9384
C 2.1268 0.1795 -1.0395
F 2.2713 3.0858 2.5811
H -0.8561 1.5989 0.8559
H 0.4364 -1.7253 -1.5572
C 0.0190 0.2300 -0.5735
C -1.0365 0.6077 0.4505
S 0.8163 -1.3008 1.4018
H -1.7791 -2.2245 -2.2812
C -1.8927 -1.5454 1.6253
Br -1.0205 0.3628 3.3508
C 1.9539 2.1152 1.8132
Cl 0.5954 1.1414 -3.2399
H -2.4431 -0.6932 -1.5062
O -2.9523 -1.4730 1.0638
SMILES: C=C[C@@]12C[C@@](Br)(C=O)S[C@@]1(C#CF)C[C@H]2Cl

50
C18H29NO2
H 0.8175 0.6860 -2.8494
C -1.4397 -0.9816 -2.5766
H 0.5577 -0.2089 2.2904
H 2.8403 0.2845 -1.4460
H -0.1542 3.1218 -0.1732
C -1.7284 -0.8571 -1.0996
H 0.3013 -3.4242 -2.2708
H 1.2433 -1.1021 -2.1203
H 0.8144 2.4167 -2.6374
H -0.4413 -2.0454 1.2453
N 1.2879 -1.0828 -0.0015
C 2.5108 -1.3211 0.7365
C 0.0571 -2.7696 -1.4281
H -2.4186 -2.3269 2.5781
C 0.8818 2.7920 -0.1946
H 0.0223 -3.4045 -0.5399
H -0.6153 1.4883 -2.1941
C 2.5763 1.2068 -0.9341
H 1.3115 2.9079 0.7972
H -2.7954 -0.8153 -0.9074
C -1.2431 -1.3244 1.1624
C 1.0594 1.3729 -0.7818
H -2.2986 -0.9140 -3.2292
C 0.5560 0.6446 1.6163
H -0.5357 -0.5929 -3.0026
C 0.4722 1.4799 -2.1938
C -1.3142 -2.1819 -1.6840
O -2.6240 1.6127 3.2761
H -2.8895 1.4586 4.1913
O -0.7687 0.7021 4.1295
H 1.4150 3.4813 -0.8500
H 1.4369 1.2364 1.8533
H 2.9654 2.0386 -1.5230
C -1.6655 1.0484 0.6277
C 1.2235 -1.7888 -1.2692
H 2.1407 -2.3744 -1.3522
C -0.7574 1.4273 1.8217
H -3.1860 -0.8147 1.8633
H 3.0829 1.2209 0.0315
C -1.3490 1.1684 3.1845
H -1.6503 1.8226 -0.1371
C -2.3407 -1.4887 1.9001
H -2.0942 -2.9290 -1.7578
C 0.5230 0.1501 0.1504
H -0.5828 2.5033 1.8234
C -1.0181 -0.2341 0.1075
H 2.5639 -2.3747 1.0229
H -2.7027 0.9102 0.9201
H 2.5303 -0.7379 1.6520
H 3.4222 -1.0873 0.1721
SMILES: C=C[C@@]12C[C@@H](C(=O)O)C[C@@]1(C(C)(C)C)N(C)CC[C@@H]1C[C@@H]12